# Computed electron affinities of radicals (isolated molecules, 298.15 K, machine-learned potential, ±2 kJ/mol)

| radical | anion | electron affinity (kJ/mol) |
| --- | --- | --- |
| CCOc1[nH]c2c(c1C[CH]S(N)(=O)=O)CC(F)(C(=O)OC)CO2 | CCOc1[nH]c2c(c1C[CH-]S(N)(=O)=O)CC(F)(C(=O)OC)CO2 | 183.7 |
| [CH2]S(=O)(=O)c1nc[nH]c1OCC | [CH2-]S(=O)(=O)c1nc[nH]c1OCC | 212.1 |
| CCOC1=C(CCS(N)(=O)=O)C2=C([N]1)OCC(F)(C(=O)OC)C2 | CCOc1[n-]c2c(c1CCS(N)(=O)=O)CC(F)(C(=O)OC)CO2 | 217.7 |
| CCOC1=C(C)C=N[N]1 | CCOc1[n-]ncc1C | 228.9 |
| CCON=Cn1cnnc1[NH] | CCON=Cn1cnnc1[NH-] | 233.7 |
| CCOC1=C(S(C)(=O)=O)N=C[N]1 | CCOc1[n-]cnc1S(C)(=O)=O | 296.1 |
| CCOc1[nH]c2c(c1CCS([NH])(=O)=O)CC(F)(C(=O)OC)CO2 | CCOc1[nH]c2c(c1CCS([NH-])(=O)=O)CC(F)(C(=O)OC)CO2 | 324.5 |